Computed tautomeric equilibria (gas phase, 298.15 K, from a machine-learned potential, ±0.018 eV)

| tautomer A | tautomer B | ΔH (A to B) (eV) | ΔG (A to B) (eV) |
| --- | --- | --- | --- |
| COC(=O)C1C=CC=N1 | COC(=O)c1ccc[nH]1 | -1.026 | -1.012 |
| COC(O)=C1C=CC=N1 | COC(=O)c1ccc[nH]1 | -1.158 | -1.165 |
| COc1ccc(-c2ccc(C=C(O)O)[nH]2)cc1 | COc1ccc(-c2ccc(CC(=O)O)[nH]2)cc1 | -0.907 | -0.906 |
| COC1=NC(=CO)C=C1 | COc1ccc(C=O)[nH]1 | -0.305 | -0.319 |
| COC1=NC(C=O)C=C1 | COc1ccc(C=O)[nH]1 | -0.562 | -0.543 |
| CSC1=NC(O)=CC1 | CSc1ccc(O)[nH]1 | -0.034 | -0.059 |
| CSC1=CCC(=O)N1 | CSc1ccc(O)[nH]1 | 0.470 | 0.457 |
| CSC1=NC(=O)CC1 | CSc1ccc(O)[nH]1 | 0.615 | 0.608 |
| CSC1=CCC(O)=N1 | CSc1ccc(O)[nH]1 | -0.044 | -0.064 |
| Cc1ccc(C2=CCC(=N)N2)cc1 | Cc1ccc(-c2ccc(N)[nH]2)cc1 | -0.274 | -0.311 |
| Cc1ccc(C2=CCC(N)=N2)cc1 | Cc1ccc(-c2ccc(N)[nH]2)cc1 | -0.152 | -0.189 |
| FC(F)(F)C1=CCC(S)=N1 | FC(F)(F)c1ccc(S)[nH]1 | -0.515 | -0.521 |
| FC(F)(F)C1=CCC(=S)N1 | FC(F)(F)c1ccc(S)[nH]1 | -0.283 | -0.295 |